Calculated positions (Å) and forces (kJ/mol/Å, ±0.9), distorted molecules. Atoms in the order of the SMILES, hydrogens last

# C/N=C/CCC(C)=O

Energy above the relaxed shape: 94.8 kJ/mol

19
positions, forces
C 1.887 1.078 -1.730 -2.0 -2.5 -1.9
N 1.009 0.289 -0.888 -4.4 2.0 4.1
C 1.543 -0.351 0.067 3.8 6.2 32.7
C 0.733 -1.183 1.012 55.0 115.2 303.6
C -0.750 -1.130 0.699 12.2 6.8 34.7
C -1.334 0.247 0.944 -2.5 10.1 4.8
C -2.515 0.632 0.097 1.2 -1.6 -1.4
O -0.884 0.982 1.796 -6.5 0.5 -3.0
H 2.940 1.002 -1.442 1.0 0.1 0.7
H 1.579 2.122 -1.681 -0.1 -1.3 0.7
H 1.775 0.753 -2.763 0.1 0.3 -0.9
H 2.624 -0.313 0.244 -0.1 -2.8 -0.8
H 0.966 -0.709 2.329 -68.6 -141.7 -397.4
H 1.100 -2.211 0.978 4.6 9.2 29.3
H -1.296 -1.824 1.345 0.8 -0.1 -1.1
H -0.940 -1.424 -0.331 5.3 -0.5 -4.5
H -2.946 1.563 0.450 -0.1 0.6 0.4
H -3.264 -0.160 0.108 -0.4 -0.2 -0.1
H -2.174 0.745 -0.932 0.4 -0.1 0.0

# C=C(C=O)CO/C=C\Oc1ccccc1

Energy above the relaxed shape: 202.1 kJ/mol

27
positions, forces
C -2.146 -0.161 0.371 -78.7 -62.1 83.9
C -3.002 0.702 -0.163 163.1 129.0 -5.7
C -4.378 0.321 -0.479 17.0 193.0 -243.2
O -5.077 1.065 -1.202 72.7 -177.2 180.8
C -2.457 2.085 -0.548 -196.7 19.5 221.0
O -1.102 2.313 -0.351 -13.5 -42.0 38.4
C -0.363 1.799 -1.348 -169.6 155.4 -68.3
C 0.784 1.273 -1.146 294.1 -269.0 342.5
O 1.225 0.937 0.208 -70.2 136.3 -218.6
C 1.982 -0.215 0.376 -372.9 141.7 -231.9
C 2.700 -0.147 1.483 438.0 -266.1 327.1
C 3.501 -1.249 1.920 -500.2 -239.9 -716.0
C 3.297 -2.498 1.079 119.0 305.7 267.8
C 2.445 -2.420 0.000 14.3 -182.9 -64.3
C 1.689 -1.336 -0.388 363.1 70.0 359.2
H -1.172 0.035 0.732 95.6 64.0 -29.5
H -2.491 -1.109 0.692 -48.5 -95.7 3.1
H -4.571 -0.716 -0.214 -88.5 -22.3 16.7
H -2.770 2.297 -1.513 -31.5 34.8 -211.2
H -2.980 2.837 0.064 14.3 -26.8 -4.2
H -0.684 1.991 -2.358 -19.8 8.5 -26.0
H 1.411 0.897 -1.897 69.4 -21.3 -91.3
H 2.843 0.695 2.079 -42.8 164.2 34.4
H 4.054 -1.353 2.717 267.5 18.0 396.1
H 3.852 -3.389 1.415 -49.9 37.4 -66.1
H 2.365 -3.300 -0.599 -18.8 -61.2 -22.6
H 1.020 -1.305 -1.125 -226.6 -11.1 -272.2